## Geometry and vibrations, computed (isolated molecules, Å, at the energy minimum)

### CC(C)C[C@@H](CN)[C@H]1CCC[C@@H]1N(C)CN, C13H29N3

Frequencies (harmonic, cm-1): 33, 44, 60, 62, 92, 107, 118, 143, 163, 185, 214, 227, 231, 246, 250, 272, 286, 310, 321, 356, 368, 382, 394, 417, 418, 476, 509, 539, 576, 620, 671, 763, 834, 843, 860, 868, 882, 899, 912, 919, 927, 930, 938, 950, 958, 974, 987, 1019, 1047, 1064, 1080, 1097, 1110, 1119, 1126, 1137, 1150, 1156, 1176, 1184, 1194, 1206, 1226, 1243, 1261, 1266, 1284, 1292, 1297, 1302, 1326, 1341, 1345, 1349, 1352, 1372, 1379, 1390, 1398, 1401, 1404, 1406, 1414, 1421, 1428, 1459, 1486, 1492, 1493, 1497, 1498, 1501, 1505, 1510, 1511, 1512, 1515, 1517, 1644, 1671, 2950, 2976, 2989, 2995, 3016, 3023, 3025, 3026, 3032, 3036, 3039, 3042, 3046, 3054, 3080, 3083, 3093, 3095, 3095, 3101, 3103, 3106, 3107, 3110, 3122, 3485, 3512, 3578, 3602
Zero-point energy: 11.445 eV
Entropy at 298.15 K (vibrations below 60 cm^-1 counted as 60): 579.8 J/(mol K)
Rotational constants (GHz): 0.805, 0.300, 0.262

45
CC(C)C[C@@H](CN)[C@H]1CCC[C@@H]1N(C)CN
H 0.197 -0.699 4.279
H -1.203 -1.856 -4.135
C -0.892 0.850 -4.313
H -2.106 -1.918 -2.623
H 2.478 -1.035 -1.235
C 1.704 0.901 2.668
H -0.817 -1.057 1.675
H 0.837 0.850 0.117
N 2.185 -1.554 -0.417
C -0.314 -0.088 1.672
H -0.924 1.223 3.350
H 2.313 -0.961 0.394
C -0.144 0.374 0.206
C -1.222 0.024 -3.076
C -1.874 -1.292 -3.484
H 0.666 -0.926 -2.808
H 1.599 1.591 1.834
C 0.772 -1.903 -0.500
H 3.540 0.171 2.191
C 0.820 -1.167 3.502
C -0.199 -0.758 -0.823
H -2.251 0.547 2.428
H -2.175 0.998 -0.198
H 1.275 1.389 3.553
H 1.793 -1.392 3.935
C -1.272 2.146 1.379
C 0.042 -0.221 -2.247
H -1.933 0.588 -2.467
H -0.471 1.819 -4.041
N 0.981 -0.325 2.329
H 0.652 -2.673 -1.265
C -1.245 0.960 2.343
N 3.116 0.722 2.926
C -1.208 1.463 0.016
H -0.979 2.143 -0.804
H -0.390 2.775 1.520
H -2.150 2.779 1.504
H 3.271 0.230 3.794
H 0.360 -2.112 3.215
H -2.801 -1.117 -4.030
H 0.503 -2.363 0.452
H -1.780 1.024 -4.920
H -0.160 0.329 -4.933
H -1.208 -1.188 -0.779
H 0.615 0.709 -2.189

### CC(C)C[C@@H](CO)Sc1nn[nH]n1, C7H14N4OS

Frequencies (harmonic, cm-1): 32, 46, 55, 83, 89, 144, 174, 223, 237, 248, 262, 272, 310, 336, 381, 401, 429, 467, 524, 590, 624, 710, 724, 748, 836, 871, 914, 936, 974, 981, 997, 1015, 1052, 1059, 1116, 1148, 1155, 1167, 1170, 1204, 1207, 1242, 1258, 1268, 1300, 1335, 1351, 1380, 1386, 1402, 1410, 1413, 1422, 1426, 1483, 1496, 1497, 1502, 1512, 1518, 1520, 3026, 3026, 3028, 3040, 3048, 3074, 3097, 3101, 3102, 3105, 3111, 3113, 3660, 3801
Zero-point energy: 6.098 eV
Entropy at 298.15 K (vibrations below 60 cm^-1 counted as 60): 497.3 J/(mol K)
Rotational constants (GHz): 1.493, 0.339, 0.328

27
CC(C)C[C@@H](CO)Sc1nn[nH]n1
H -0.657 -0.162 2.393
H 2.408 -1.336 0.624
C 1.705 0.129 -2.584
O 2.018 -0.788 1.312
H 2.134 0.912 0.121
C -2.086 1.012 1.310
H 1.000 0.939 1.466
C 1.406 0.314 0.672
H -2.913 -0.868 3.129
C -0.786 -0.966 0.414
H -0.166 0.787 -0.708
N 2.806 1.056 -4.033
C -1.433 -0.325 1.641
N 1.574 1.467 -2.393
N 2.290 2.038 -3.331
H -0.334 -1.914 0.714
H -1.565 -1.197 -0.318
H 3.405 1.222 -4.824
H -2.837 0.884 0.527
C -2.459 -1.286 2.230
H -2.000 -2.239 2.494
H -1.365 1.751 0.962
H -3.256 -1.482 1.511
S 0.932 -1.109 -1.637
N 2.488 -0.162 -3.619
H -2.585 1.424 2.186
C 0.277 -0.102 -0.262